Computed conformers (gas phase, atoms numbered as in the SMILES, hydrogens last, machine-learned potential, ±0.1 kcal/mol):

**C=C[C@@H](C[C@H](C=C)C(C)(C)C)B(O)O**

conformer  shape                                                                                      relative energy (kcal/mol)
1          C1-C2-C3-C4 124°; C2-C3-C4-C5 -165°; C3-C4-C5-C6 -63°; C4-C5-C6-C7 114°; C4-C5-C8-C9 178°  0.00
2          C1-C2-C3-C4 -16°; C2-C3-C4-C5 -69°; C3-C4-C5-C6 -68°; C4-C5-C6-C7 113°; C4-C5-C8-C9 -66°   0.44
3          C1-C2-C3-C4 -20°; C2-C3-C4-C5 -68°; C3-C4-C5-C6 -68°; C4-C5-C6-C7 114°; C4-C5-C8-C9 -67°   0.89

**C=COC/C=C\S(C)(=O)=O**

conformer  shape                                                                   relative energy (kcal/mol)
1          C1-C2-O3-C4 0°; C2-O3-C4-C5 -180°; O3-C4-C5-C6 -171°; C5-C6-S7-C8 111°  0.00
2          C1-C2-O3-C4 -2°; C2-O3-C4-C5 76°; O3-C4-C5-C6 175°; C5-C6-S7-C8 -115°   0.69
3          C1-C2-O3-C4 -1°; C2-O3-C4-C5 74°; O3-C4-C5-C6 -172°; C5-C6-S7-C8 110°   0.71
4          C1-C2-O3-C4 -2°; C2-O3-C4-C5 -76°; O3-C4-C5-C6 151°; C5-C6-S7-C8 74°    1.21

**COc1cccc(CO)c1**

conformer  shape                                                   relative energy (kcal/mol)
1          C1-O2-C3-C4 180°; C6-C7-C8-O9 133°; C7-C8-O9-H19 -57°   0.00
2          C1-O2-C3-C4 1°; C6-C7-C8-O9 47°; C7-C8-O9-H19 55°       0.32
3          C1-O2-C3-C4 -179°; C6-C7-C8-O9 156°; C7-C8-O9-H19 173°  1.04
4          C1-O2-C3-C4 1°; C6-C7-C8-O9 -25°; C7-C8-O9-H19 176°     1.49
5          C1-O2-C3-C4 -180°; C6-C7-C8-O9 3°; C7-C8-O9-H19 -180°   1.56

**C#CN1CCC(Br)CC1**

conformer  shape                    relative energy (kcal/mol)
1          differs in other angles  0.00
2          differs in other angles  0.03
3          differs in other angles  6.14

**NCc1cnc(F)cn1**

conformer  shape                                relative energy (kcal/mol)
1          H10-N1-C2-C3 -178°; N1-C2-C3-C4 74°  0.00
2          H10-N1-C2-C3 56°; N1-C2-C3-C4 -180°  0.07
3          H10-N1-C2-C3 60°; N1-C2-C3-C4 0°     0.22
4          H10-N1-C2-C3 174°; N1-C2-C3-C4 97°   1.37